# Geometry, computed (gas phase, Å, at the energy minimum)

19
C5H10O3S
C -0.2374 0.7480 0.1916
S -0.8591 -0.1218 -2.4063
H -0.3416 0.7553 4.1208
H 0.8588 -0.1873 3.2065
H -0.8846 -2.4371 -1.8511
C 0.7694 1.3601 1.1204
H -1.1299 -2.1360 -3.5961
H 1.0813 2.3224 0.7155
O -0.1488 0.6390 -3.4592
O 0.2471 1.6217 2.3981
C -0.5551 -1.8630 -2.7152
H 1.6433 0.7001 1.1791
C -0.0324 0.4414 3.1287
H 0.5085 -1.9983 -2.9036
H -0.8307 -0.1417 2.6668
O -0.3295 -0.6946 0.1949
H -1.2020 1.2411 0.1343
H 1.2483 -0.1993 -1.1744
C 0.1943 -0.0500 -0.9509

Structure: COC[C@@H]1O[C@H]1[S@](C)=O

26
C7H16O2Si
H -0.7424 0.6811 1.7869
O 1.5992 -0.2674 1.8735
H -3.6824 -0.7676 0.2861
H -1.2864 -0.5883 2.8961
H -1.0653 1.5068 -0.3035
Si 0.9981 0.2679 -0.9080
H -3.4832 -0.6626 2.0501
H 0.5318 -2.0499 2.2254
H 1.9754 -1.6890 0.3571
H -0.8194 -1.1087 -1.8385
O -1.7657 -0.8942 0.9133
C -0.8797 -0.3981 1.8960
H 3.2006 1.3861 -0.7355
C 0.4436 -1.0863 1.7351
H 3.3045 -0.0378 -1.7699
H 0.3683 2.2948 0.3792
C -0.0253 1.7707 -0.4920
H -0.0036 2.4638 -1.3352
H 0.7408 -1.6404 -2.4741
H -0.0166 -0.1859 -3.1173
C 2.6797 0.8167 -1.5064
C 1.3087 -0.8525 0.5705
C -3.0627 -0.3689 1.0836
C 0.1474 -0.7648 -2.2070
H -3.0568 0.7245 1.0249
H 2.5914 1.4501 -2.3903

Structure: COC[C@@H]1O[C@@H]1[Si](C)(C)C

26
C7H16O2Si
Si -0.5557 0.5540 -1.5560
H -0.0155 -1.0732 -3.3487
H 0.1452 0.5812 -3.9289
H 1.2286 -0.6519 4.8198
H 0.0441 -1.6454 3.9386
C 0.6892 -0.3920 0.9379
H 1.2745 0.5226 0.9158
O 1.8028 -1.1621 2.9542
H -0.4982 -1.7093 -0.3025
C 1.3172 -1.5315 1.6849
H 2.1805 -1.8972 1.1286
H -2.6342 1.3486 -2.6455
H -0.2100 2.9894 -1.7448
O -0.7041 -0.1838 1.1553
C 0.0977 2.2198 -1.0355
C 0.3274 -0.0742 -3.0762
H 0.5796 -2.3394 1.7692
C 0.7636 -0.8262 3.8539
H 1.4052 -0.1214 -2.9169
H 1.1868 2.2316 -0.9851
C -0.2619 -0.6560 -0.1526
H -2.7904 -0.3351 -2.1476
C -2.3937 0.6376 -1.8538
H 0.2282 0.0707 3.5385
H -2.9135 0.9511 -0.9481
H -0.2935 2.4923 -0.0546

Structure: COC[C@@H]1O[C@H]1[Si](C)(C)C

25
C11H11NO2
H 1.1045 -3.1913 -0.3788
H 1.1084 -0.0479 2.3111
H -2.9986 1.7621 0.2348
C -1.7398 0.0365 0.4756
O 1.9810 -0.9412 -1.4698
C -2.1010 1.3610 0.6821
C 0.4327 -2.3414 -0.4234
C -0.5821 -0.4746 1.0562
H 2.1769 -0.4925 -3.4842
C 0.6572 -1.4092 -1.5731
H -0.0569 -0.5806 -1.5341
H -2.3512 -0.6120 -0.1349
O -0.9272 -2.6440 -0.1083
N -1.9511 4.6629 1.8472
C -0.1403 1.6722 2.0671
C -1.2988 2.1815 1.4750
H 3.3170 0.2831 -2.3618
H 0.0914 -2.4350 1.7333
C -1.6620 3.5536 1.6825
C 0.2093 0.3480 1.8582
C -0.1718 -1.8852 0.8358
H 1.6338 0.8493 -2.4512
C 2.2861 -0.0275 -2.5001
H 0.4742 2.3145 2.6804
H 0.5083 -1.9425 -2.5198

Structure: COC[C@@H]1O[C@@H]1c1ccc(C#N)cc1